Geometry and vibrations, calculated (gas phase, Å, at the energy minimum):

**CCc1cc(C(C)(C)C)[nH]n1, C9H16N2**

27
C9H16N2
H -0.959 -2.622 2.345
H -1.762 -1.818 0.988
C 0.799 -2.441 0.258
H 2.337 -0.897 1.943
H -1.685 1.354 -3.140
C -1.433 2.383 -2.885
H 0.706 2.131 -2.993
C 0.076 1.635 -1.030
H 0.365 -0.471 -1.729
H 0.030 1.350 2.016
H -1.496 2.984 -3.791
C 1.359 -1.180 2.332
H -2.179 2.745 -2.179
C 0.235 -0.040 0.426
N -0.033 2.193 0.170
H -1.388 -0.912 2.455
C 0.245 0.235 -0.926
H 0.196 3.495 -2.009
H 0.087 -2.587 -0.553
C 0.342 -1.328 1.196
H 0.879 -3.378 0.810
C -1.027 -1.690 1.782
C -0.038 2.463 -2.267
H 1.050 -0.425 3.057
N 0.062 1.159 1.032
H 1.459 -2.125 2.866
H 1.772 -2.213 -0.175

Harmonic vibrations (cm^-1): 14, 30, 95, 155, 172, 223, 237, 279, 290, 293, 326, 339, 371, 390, 445, 479, 521, 569, 682, 720, 731, 790, 809, 847, 947, 957, 964, 972, 1013, 1028, 1050, 1054, 1066, 1095, 1142, 1182, 1237, 1248, 1260, 1286, 1330, 1352, 1401, 1404, 1411, 1429, 1445, 1477, 1486, 1489, 1490, 1495, 1498, 1504, 1508, 1513, 1519, 1531, 1611, 3027, 3030, 3035, 3038, 3049, 3096, 3100, 3106, 3112, 3114, 3117, 3117, 3118, 3124, 3260, 3685
Zero-point energy: 630 kJ/mol
Entropy at 298.15 K (vibrations below 60 cm^-1 counted as 60): 448.3 J/(mol K)
Rotational constants (GHz): 2.374, 0.604, 0.561

**C1C[C@@H]2CCNC[C@@H]2CCN1, C9H18N2**

29
C9H18N2
C -2.109 -0.182 0.579
C 0.914 2.198 0.611
H -2.604 0.543 1.230
H -1.170 1.276 -0.695
H 0.292 3.095 0.579
C 0.108 -1.887 -0.110
H -2.820 -0.450 -0.207
H -1.692 -2.811 -0.119
N -1.053 -2.446 0.577
H 2.187 2.738 -0.874
H -1.114 -1.178 2.215
H -0.942 -0.928 -1.671
C 1.034 -0.165 -1.727
C -0.861 0.446 -0.053
C -1.755 -1.439 1.370
H 0.878 -1.686 0.640
H 0.700 0.418 -2.587
H -2.653 -1.896 1.785
H 1.677 2.358 1.384
C 2.052 0.704 -0.995
N 1.493 2.023 -0.716
H 1.541 -1.053 -2.119
C -0.189 -0.628 -0.932
H 2.911 0.838 -1.654
H 0.514 -2.657 -0.769
H 0.709 0.221 1.424
H 2.429 0.206 -0.093
C 0.062 1.009 1.037
H -0.541 1.333 1.889

Harmonic vibrations (cm^-1): 111, 132, 177, 212, 262, 300, 317, 355, 399, 415, 449, 498, 546, 598, 611, 717, 777, 813, 836, 844, 873, 895, 931, 954, 965, 994, 1000, 1020, 1054, 1070, 1096, 1113, 1133, 1159, 1160, 1193, 1208, 1227, 1252, 1269, 1279, 1290, 1320, 1329, 1347, 1350, 1370, 1372, 1384, 1388, 1397, 1412, 1418, 1427, 1478, 1480, 1486, 1492, 1498, 1503, 1508, 1514, 1525, 2956, 2978, 2985, 3012, 3015, 3028, 3032, 3035, 3038, 3045, 3062, 3069, 3075, 3075, 3087, 3091, 3498, 3561
Zero-point energy: 713 kJ/mol
Entropy at 298.15 K (vibrations below 60 cm^-1 counted as 60): 396.8 J/(mol K)
Rotational constants (GHz): 1.932, 0.889, 0.710